Calculated effects of one substituent (gas phase, 298.15 K, machine-learned potential, ±0.7 kcal/mol)

**Imine formation with methylamine with CN**

substituent: molecule | product | reaction enthalpy (kcal/mol)
- carboxy: CS(=O)(=O)C(=O)C(=O)C(=O)O | CN=C(C(=O)O)C(=O)S(C)(=O)=O + O | -12.7
- H: CS(=O)(=O)C(=O)C=O | CN=CC(=O)S(C)(=O)=O + O | -10.7
- 4-fluorophenyl: CS(=O)(=O)C(=O)C(=O)c1ccc(F)cc1 | CN=C(C(=O)S(C)(=O)=O)c1ccc(F)cc1 + O | -5.4
- 2-thienyl: CS(=O)(=O)C(=O)C(=O)c1cccs1 | CN=C(C(=O)S(C)(=O)=O)c1cccs1 + O | -5.2
- methoxymethyl: COCC(=O)C(=O)S(C)(=O)=O | CN=C(COC)C(=O)S(C)(=O)=O + O | -5.0
- 4-methoxyphenyl: COc1ccc(C(=O)C(=O)S(C)(=O)=O)cc1 | CN=C(C(=O)S(C)(=O)=O)c1ccc(OC)cc1 + O | -4.3

**Proton affinity**

substituent: molecule | product | proton affinity (kcal/mol)
- nitro: O=[N+]([O-])c1cccnc1-c1ccccc1 | O=[N+]([O-])c1ccc[nH+]c1-c1ccccc1 | 217.2
- methylsulfonyl: CS(=O)(=O)c1cccnc1-c1ccccc1 | CS(=O)(=O)c1ccc[nH+]c1-c1ccccc1 | 221.8
- carbamoyl: NC(=O)c1cccnc1-c1ccccc1 | NC(=O)c1ccc[nH+]c1-c1ccccc1 | 225.6
- fluoromethyl: FCc1cccnc1-c1ccccc1 | FCc1ccc[nH+]c1-c1ccccc1 | 227.2
- mercapto: Sc1cccnc1-c1ccccc1 | Sc1ccc[nH+]c1-c1ccccc1 | 228.3
- hydroxy: Oc1cccnc1-c1ccccc1 | Oc1ccc[nH+]c1-c1ccccc1 | 228.5
- H: c1ccc(-c2ccccn2)cc1 (2-phenylpyridine) | c1ccc(-c2cccc[nH+]2)cc1 | 228.6
- phenyl: c1ccc(-c2cccnc2-c2ccccc2)cc1 | c1ccc(-c2ccc[nH+]c2-c2ccccc2)cc1 | 232.4
- aminomethyl: NCc1cccnc1-c1ccccc1 | NCc1ccc[nH+]c1-c1ccccc1 | 233.5
- cyclopropyl: c1ccc(-c2ncccc2C2CC2)cc1 | c1ccc(-c2[nH+]cccc2C2CC2)cc1 | 233.7
- amino: Nc1cccnc1-c1ccccc1 | Nc1ccc[nH+]c1-c1ccccc1 | 234.0
- tert-butyl: CC(C)(C)c1cccnc1-c1ccccc1 | CC(C)(C)c1ccc[nH+]c1-c1ccccc1 | 234.7